Conformers, calculated (isolated molecules, atoms numbered as in the SMILES, hydrogens last, ±0.004 eV)

**CN(C)COC(=O)CN**

conformer: shape | ΔE (eV)
- 1: C1-N2-C4-O5 -65°; N2-C4-O5-C6 -180°; C4-O5-C6-O7 0°; O5-C6-C8-N9 180°; C6-C8-N9-H20 57° | 0.000
- 2: C1-N2-C4-O5 -64°; N2-C4-O5-C6 -178°; C4-O5-C6-O7 -1°; O5-C6-C8-N9 164°; C6-C8-N9-H20 151° | 0.050
- 3: C1-N2-C4-O5 -65°; N2-C4-O5-C6 -180°; C4-O5-C6-O7 0°; O5-C6-C8-N9 23°; C6-C8-N9-H20 62° | 0.071
- 4: C1-N2-C4-O5 65°; N2-C4-O5-C6 -179°; C4-O5-C6-O7 -2°; O5-C6-C8-N9 -37°; C6-C8-N9-H20 176° | 0.106
- 5: C1-N2-C4-O5 69°; N2-C4-O5-C6 178°; C4-O5-C6-O7 -1°; O5-C6-C8-N9 -180°; C6-C8-N9-H20 57° | 0.132

**CN(C)COC(=O)CP(C)C**

- 1: C1-N2-C4-O5 65°; N2-C4-O5-C6 -177°; C4-O5-C6-O7 -2°; O5-C6-C8-P9 -96°; C6-C8-P9-C10 -60° | 0.000
- 2: C1-N2-C4-O5 -65°; N2-C4-O5-C6 -173°; C4-O5-C6-O7 -2°; O5-C6-C8-P9 -95°; C6-C8-P9-C10 -58° | 0.001
- 3: C1-N2-C4-O5 -71°; N2-C4-O5-C6 101°; C4-O5-C6-O7 -5°; O5-C6-C8-P9 96°; C6-C8-P9-C10 -55° | 0.006
- 4: C1-N2-C4-O5 64°; N2-C4-O5-C6 158°; C4-O5-C6-O7 3°; O5-C6-C8-P9 74°; C6-C8-P9-C10 64° | 0.065
- 5: C1-N2-C4-O5 -65°; N2-C4-O5-C6 -177°; C4-O5-C6-O7 0°; O5-C6-C8-P9 79°; C6-C8-P9-C10 -82° | 0.074

**CN(C)COC(=O)Cc1cccs1**

- 1: C1-N2-C4-O5 -66°; N2-C4-O5-C6 100°; C4-O5-C6-O7 9°; O5-C6-C8-C9 78°; C6-C8-C9-C10 84° | 0.000
- 2: C1-N2-C4-O5 -65°; N2-C4-O5-C6 170°; C4-O5-C6-O7 4°; O5-C6-C8-C9 75°; C6-C8-C9-C10 100° | 0.047
- 3: C1-N2-C4-O5 -65°; N2-C4-O5-C6 169°; C4-O5-C6-O7 4°; O5-C6-C8-C9 67°; C6-C8-C9-C10 92° | 0.048
- 4: C1-N2-C4-O5 65°; N2-C4-O5-C6 170°; C4-O5-C6-O7 5°; O5-C6-C8-C9 73°; C6-C8-C9-C10 90° | 0.049

**COC(=O)CC(=O)OCC1CC1**

- 1: C1-O2-C3-O4 -2°; O2-C3-C5-C6 -45°; C3-C5-C6-O7 124°; C5-C6-O8-C9 176°; C6-O8-C9-C10 -94° | 0.000
- 2: C1-O2-C3-O4 -1°; O2-C3-C5-C6 174°; C3-C5-C6-O7 98°; C5-C6-O8-C9 175°; C6-O8-C9-C10 -78° | 0.001
- 3: C1-O2-C3-O4 -4°; O2-C3-C5-C6 -81°; C3-C5-C6-O7 -2°; C5-C6-O8-C9 -180°; C6-O8-C9-C10 77° | 0.002
- 4: C1-O2-C3-O4 -1°; O2-C3-C5-C6 177°; C3-C5-C6-O7 99°; C5-C6-O8-C9 175°; C6-O8-C9-C10 -175° | 0.006
- 5: C1-O2-C3-O4 0°; O2-C3-C5-C6 177°; C3-C5-C6-O7 102°; C5-C6-O8-C9 176°; C6-O8-C9-C10 -176° | 0.011

**COC(=O)CC(=O)OCCCO**

- 1: C1-O2-C3-O4 0°; O2-C3-C5-C6 177°; C3-C5-C6-O7 99°; C5-C6-O8-C9 179°; C6-O8-C9-C10 -94°; hydrogen bond O12-H···O7 2.02 Å | 0.000
- 2: C1-O2-C3-O4 -1°; O2-C3-C5-C6 174°; C3-C5-C6-O7 102°; C5-C6-O8-C9 174°; C6-O8-C9-C10 98°; hydrogen bond O12-H···O7 2.00 Å | 0.036
- 3: C1-O2-C3-O4 3°; O2-C3-C5-C6 86°; C3-C5-C6-O7 158°; C5-C6-O8-C9 -178°; C6-O8-C9-C10 -179° | 0.080
- 4: C1-O2-C3-O4 0°; O2-C3-C5-C6 176°; C3-C5-C6-O7 100°; C5-C6-O8-C9 174°; C6-O8-C9-C10 -79° | 0.162
- 5: C1-O2-C3-O4 0°; O2-C3-C5-C6 176°; C3-C5-C6-O7 101°; C5-C6-O8-C9 176°; C6-O8-C9-C10 84° | 0.163

**COC(=O)CC(=O)OCF**

- 1: C1-O2-C3-O4 0°; O2-C3-C5-C6 175°; C3-C5-C6-O7 104°; C5-C6-O8-C9 177°; C6-O8-C9-F10 85° | 0.000
- 2: C1-O2-C3-O4 2°; O2-C3-C5-C6 46°; C3-C5-C6-O7 -127°; C5-C6-O8-C9 178°; C6-O8-C9-F10 -84° | 0.019
- 3: C1-O2-C3-O4 2°; O2-C3-C5-C6 51°; C3-C5-C6-O7 -128°; C5-C6-O8-C9 -176°; C6-O8-C9-F10 83° | 0.020
- 4: C1-O2-C3-O4 -1°; O2-C3-C5-C6 170°; C3-C5-C6-O7 104°; C5-C6-O8-C9 176°; C6-O8-C9-F10 -84° | 0.044
- 5: C1-O2-C3-O4 0°; O2-C3-C5-C6 -178°; C3-C5-C6-O7 -99°; C5-C6-O8-C9 -175°; C6-O8-C9-F10 -179° | 0.069